Proton affinities (calculated, gas phase, 298.15 K, ±0.02 eV)

**O=C(C=CCO)C1CO1**

ion formed,atom,proton affinity (eV)
OCC=CC(=[OH+])C1CO1,O,9.110
O=C(C=CCO)C1C[OH+]1,O,8.491

**NCc1nc([N+](=O)[O-])cs1**

ion formed,atom,proton affinity (eV)
NCc1[nH+]c([N+](=O)[O-])cs1,N,9.238
[NH3+]Cc1nc([N+](=O)[O-])cs1,N,9.206

**FC(F)(F)c1cccc(NCBr)c1**

ion formed,atom,proton affinity (eV)
FC(F)(F)c1cccc([NH2+]CBr)c1,N,8.718

**CSN1CCN(Cl)CC1**

ion formed,atom,proton affinity (eV)
CS[NH+]1CCN(Cl)CC1,N,9.329
CSN1CC[NH+](Cl)CC1,N,9.138
C[SH+]N1CCN(Cl)CC1,S,8.651

**COC(=O)CC([SiH3])(OC)OC**

ion formed,atom,proton affinity (eV)
COC(=[OH+])CC([SiH3])(OC)OC,O,9.207
COC(=O)CC([SiH3])(OC)[OH+]C,O,9.199

**O=C(C=CCCO)OCC1CC1**

ion formed,atom,proton affinity (eV)
OCCC=CC(=[OH+])OCC1CC1,O,9.485
O=C(C=CCCO)[OH+]CC1CC1,O,8.806

**O=C(O)c1nc(O)co1**

ion formed,atom,proton affinity (eV)
O=C(O)c1[nH+]c(O)co1,N,8.864
OC(=[OH+])c1nc(O)co1,O,8.395
O=C([OH2+])c1nc(O)co1,O,7.437
O=C(O)c1nc([OH2+])co1,O,7.049

**c1ccc2nc(NCC34NCCCC3CCCO4)ncc2c1**

ion formed,atom,proton affinity (eV)
c1ccc2[nH+]c(NCC34NCCCC3CCCO4)ncc2c1,N,10.663
c1ccc2nc(NCC34[NH2+]CCCC3CCCO4)ncc2c1,N,10.527
c1ccc2nc(NCC34NCCCC3CCCO4)[nH+]cc2c1,N,10.304
c1ccc2nc([NH2+]CC34NCCCC3CCCO4)ncc2c1,N,10.046

**CCCC(=O)CN**

ion formed,atom,proton affinity (eV)
CCCC(=O)C[NH3+],N,9.498

**CCNC(=O)CS**

ion formed,atom,proton affinity (eV)
CCNC(=[OH+])CS,O,9.279

**FCSCCc1ccccc1**

ion formed,atom,proton affinity (eV)
FC[SH+]CCc1ccccc1,S,8.593